## Calculated enthalpies of isomers (gas phase, 298.15 K)

### C12H13BBrNO5 (±0.3 kcal/mol)

isomer	ΔH relative to the lowest isomer listed (kcal/mol)
O=[N+]([O-])c1cccc([C@@H](O)[C@@]23C[C@@H](B(O)O)[C@]2(Br)C3)c1	0.0
O=[N+]([O-])c1cccc([C@@H](O)[C@@]23C[C@H](B(O)O)[C@]2(Br)C3)c1	0.8

### C6H10OS2 (±0.19 kcal/mol)

isomer	ΔH relative to the lowest isomer listed (kcal/mol)
C[S@@](=O)[C@H]1C[C@@H]1/C=C/S	0.0
C[S@@](=O)[C@@H]1C[C@H]1/C=C\S	0.0
C[S@@](=O)[C@@H]1C[C@H]1/C=C/S	0.9
C[S@@](=O)[C@@H]1C[C@@H]1/C=C\S	1.1

### C9H10FNOSi (±0.6 kcal/mol)

isomer	ΔH relative to the lowest isomer listed (kcal/mol)
N#Cc1ccc([SiH2]OCCF)cc1	0.0
N#Cc1ccc(CO[SiH2]CF)cc1	6.1